**Geometry, calculated (isolated molecules, Å, at the energy minimum)**

C=C[C@@H](O/C=C\CC)C(F)F, C8H12F2O

23
C=C[C@@H](O/C=C\CC)C(F)F
H -1.917 -1.539 1.651
F 3.425 2.248 0.232
C 1.373 1.196 0.653
C -0.315 -0.337 1.192
H -0.920 -3.313 0.109
H 1.489 1.335 1.735
C 2.771 1.067 0.079
H -2.279 -1.145 -1.568
O 0.747 -0.036 0.380
H 2.766 0.799 -0.976
H -3.131 -2.377 -0.643
F 3.469 0.132 0.762
H -0.084 -2.056 -0.781
H -0.924 3.126 -1.106
C -0.438 2.251 -0.702
C -1.115 -1.371 0.944
C -1.001 -2.281 -0.238
H -0.444 0.313 2.049
H 1.068 3.341 0.280
H -2.121 -2.847 -2.011
C -2.204 -2.157 -1.171
C 0.649 2.368 0.056
H -0.865 1.284 -0.926

Rotational constants (GHz): 1.804, 0.556, 0.478

CC(=O)[C@@]1(CC[C@@H](C)n2cnnn2)C[C@H]1COCN, C12H21N5O2

40
CC(=O)[C@@]1(CC[C@@H](C)n2cnnn2)C[C@H]1COCN
N -4.239 0.305 2.958
H 3.142 2.374 1.262
C -1.662 -0.865 -0.237
H -1.118 1.112 -0.887
C -3.883 -2.020 -0.618
N 4.230 1.482 -2.092
O 3.420 0.719 0.066
H -3.655 -2.764 0.146
C -3.175 -0.708 -0.327
H -3.455 -1.607 2.432
H -4.961 -1.880 -0.657
H 0.656 2.155 1.267
C -3.753 -0.613 2.152
C 1.213 -0.317 -1.088
C 0.560 0.280 0.137
C 4.536 1.055 -0.764
O 1.144 0.275 -2.146
H 2.512 2.518 -0.391
H -1.325 0.964 0.852
H -3.548 -2.411 -1.577
H 3.829 2.407 -2.119
H -3.421 0.028 -1.092
C 1.287 1.358 0.894
H 1.082 -2.391 -0.610
H 0.383 -0.093 2.322
C -0.933 0.458 -0.033
H -1.423 -1.555 0.579
H 3.582 0.850 -2.542
H 5.130 1.829 -0.272
H 1.978 -0.617 1.599
C 1.826 -1.687 -0.988
C 2.642 1.831 0.451
N -4.472 1.386 2.173
N -4.145 1.144 0.946
N -3.691 -0.121 0.908
H 2.172 -2.004 -1.967
H 5.115 0.136 -0.807
H -1.326 -1.339 -1.163
H 2.654 -1.674 -0.284
C 1.097 0.001 1.516

Rotational constants (GHz): 0.823, 0.173, 0.158

CC(=O)N[C@@H]1C[C@@H](C2CC2)C(=O)O1, C9H13NO3

26
CC(=O)N[C@@H]1C[C@@H](C2CC2)C(=O)O1
H -1.413 -0.054 -1.542
H 2.344 -0.810 -2.436
H -2.268 3.568 1.960
C -1.192 3.691 2.071
H 2.246 -0.825 -0.620
H 1.891 -3.287 -0.627
H 2.003 -3.311 -2.450
H -1.827 1.326 1.449
H -1.085 -2.611 -0.476
C -0.422 2.790 1.142
O 0.768 -2.507 1.481
H -2.176 -0.528 -0.016
C 0.547 -1.852 -1.641
C 1.936 -1.276 -1.553
N -1.018 1.571 0.904
H -0.921 3.449 3.098
O 0.325 -0.328 1.228
H -0.914 4.721 1.872
C -0.442 -1.733 -0.498
O 0.634 3.104 0.638
C 1.732 -2.767 -1.559
H 0.071 -1.782 -2.611
C -0.326 0.523 0.248
C 0.278 -1.626 0.836
C -1.222 -0.423 -0.537
H 0.452 0.978 -0.360

Rotational constants (GHz): 1.709, 0.440, 0.416

O=C(N[SiH3])NC(F)(F)F, C2H5F3N2OSi

14
O=C(N[SiH3])NC(F)(F)F
H -2.523 -1.851 -0.140
H 0.635 1.534 1.812
Si -1.124 -2.141 -0.480
H 0.381 -0.327 -1.161
O -0.608 -0.516 1.811
F 1.737 1.352 -1.091
C -0.060 -0.074 0.821
N 0.724 1.081 0.917
C 1.001 1.949 -0.145
F 1.674 2.994 0.316
H -0.579 -3.189 0.392
F -0.091 2.413 -0.769
H -1.010 -2.542 -1.893
N -0.156 -0.683 -0.389

Rotational constants (GHz): 2.917, 0.757, 0.678

CC(=O)Nc1ccc(-c2ccc(C#N)cc2)o1, C13H10N2O2

27
CC(=O)Nc1ccc(-c2ccc(C#N)cc2)o1
C 4.727 0.978 3.222
N 5.725 1.254 3.744
H 0.640 -1.093 3.138
N -1.924 0.063 -2.266
C 2.551 -0.152 3.243
C -1.233 -1.137 1.042
C 3.494 0.637 2.577
H -3.165 -0.561 -4.982
C -0.157 -0.391 0.673
O -0.363 0.100 -0.598
H -4.266 0.674 -4.384
C 1.363 -0.482 2.617
C -1.573 -0.354 -0.997
H 3.965 1.697 0.773
C -2.164 -1.119 -0.043
C 3.233 1.089 1.283
C 2.041 0.755 0.661
C -3.106 -0.272 -2.884
H -1.357 -1.647 1.981
C -3.264 0.266 -4.282
H -1.263 0.648 -2.744
H -3.124 -1.591 -0.120
C 1.091 -0.034 1.317
H -2.532 1.031 -4.532
O -3.941 -0.964 -2.342
H 2.757 -0.500 4.244
H 1.842 1.105 -0.341

Rotational constants (GHz): 1.943, 0.169, 0.155